Computed electron affinities of radicals (gas phase, 298.15 K, ±0.02 eV):

| radical | anion | electron affinity (eV) |
| --- | --- | --- |
| CC(C)(C)COC(=N)C[NH] | CC(C)(C)COC(=N)C[NH-] | 1.321 |
| CCC(=N)O[CH]C#N | CCC(=N)O[CH-]C#N | 1.766 |
| [CH2]C(=O)NCOC(=N)CCc1ccccc1 | [CH2-]C(=O)NCOC(=N)CCc1ccccc1 | 1.850 |
| [CH2]S(=O)CC(=N)OCC(C)C | [CH2-]S(=O)CC(=N)OCC(C)C | 2.068 |
| [CH2]C(=O)OCOC(=N)Cc1ccccc1 | [CH2-]C(=O)OCOC(=N)Cc1ccccc1 | 2.100 |
| CCC(=N)OC[CH]C(=O)O | CCC(=N)OC[CH-]C(=O)O | 2.200 |
| CC(C)COC(=N)[CH]S(C)=O | CC(C)COC(=N)[CH-]S(C)=O | 2.356 |
| CC(C)COC(=N)[CH]C(=O)O | CC(C)COC(=N)[CH-]C(=O)O | 2.612 |
| CC(=O)[N]COC(=N)CCc1ccccc1 | CC(=O)[N-]COC(=N)CCc1ccccc1 | 3.092 |
| CCC(=N)OCCC([O])=O | CCC(=N)OCCC(=O)[O-] | 3.613 |
| CC(C)COC(=N)CC([O])=O | CC(C)COC(=N)CC(=O)[O-] | 3.911 |